Computed geometry (isolated molecules, Å, at the energy minimum)

21
C8H12O
C 0.269 0.066 -0.147
C -0.667 -1.087 -0.423
C -1.079 2.262 -0.429
H 0.673 3.351 -1.263
H 0.440 -3.351 1.607
H -1.760 2.732 -1.121
H -0.108 1.110 -2.043
H -1.490 2.055 0.548
C -0.104 -2.407 1.654
O 2.566 -0.469 0.348
H 0.941 2.674 0.405
H 0.252 0.333 0.911
H -1.238 -1.032 -1.343
C 1.683 -0.364 -0.468
C -0.817 -2.156 0.365
H -0.817 -2.493 2.475
H 0.613 -1.626 1.894
C 0.378 2.632 -0.515
H 1.871 -0.593 -1.534
C -0.083 1.279 -0.973
H -1.523 -2.916 0.050

Structure: C/C=C\[C@@H](C=O)C1CC1

24
C6H13NO2S2
C -0.457 -1.321 0.154
H 0.170 0.872 1.726
O 2.760 0.848 -0.321
C 0.293 -0.038 -0.220
H -1.909 1.766 -0.329
H -0.159 -2.138 -0.501
H 0.497 -0.505 -2.321
H -0.227 -1.598 1.183
N 2.445 -1.563 -0.871
H 0.461 2.011 0.419
C -1.606 1.439 0.666
H -2.201 -0.062 2.104
H 2.794 -2.342 -0.332
S 2.044 -0.308 0.123
C 0.145 0.313 -1.695
H -1.793 2.270 1.348
H -3.516 0.494 1.067
O 2.171 -0.784 1.467
H 0.708 1.213 -1.932
H 3.098 -1.264 -1.581
S -2.246 -1.158 -0.023
C -0.111 1.127 0.702
H -0.906 0.477 -1.923
C -2.455 0.251 1.089

Structure: C[C@@]1(S(N)(=O)=O)CCCSC1

23
C8H12N2O
H -2.961 -1.119 -0.264
H -0.053 1.219 2.572
C -0.040 0.778 0.343
C -1.808 0.607 1.480
O -2.792 0.540 2.167
H 1.897 0.819 -1.629
C -1.796 -1.082 -1.985
C 1.082 -0.211 0.083
C -1.523 0.429 -0.020
H 0.670 -0.370 -2.059
H 2.625 1.130 0.796
H -1.333 -1.734 -0.056
C 2.273 0.112 0.980
H 3.100 -0.567 0.776
C -1.918 -0.948 -0.534
H 0.246 1.756 -0.052
H 2.279 -0.899 -1.580
H 0.731 -1.215 0.335
C 1.497 -0.166 -1.383
H 2.019 0.021 2.035
N -0.494 0.861 1.741
N -1.698 -1.167 -3.133
H -2.003 1.206 -0.612

Structure: CC(C)[C@@H]1NC(=O)[C@@H]1CC#N

23
C8H12N2O
H -0.969 -1.289 1.029
C -0.390 0.233 -0.323
C -0.759 -0.216 1.078
C 2.820 0.394 -0.705
N 3.575 0.668 0.126
H 1.308 -0.497 1.711
N -1.372 -0.093 -1.369
O -0.632 -1.416 -3.179
H 0.896 -1.558 -0.583
H 1.528 0.945 -2.245
C -0.525 -0.853 -2.122
C 0.407 0.026 2.028
C 0.617 -0.647 -1.110
C -2.013 0.507 1.554
H 2.293 -0.622 -2.454
H -1.841 1.584 1.591
H 0.647 1.090 2.078
H -2.861 0.318 0.896
H -2.309 0.225 -1.550
H -0.117 1.293 -0.321
H -2.290 0.180 2.555
C 1.830 0.037 -1.720
H 0.156 -0.308 3.033

Structure: CC(C)[C@@H]1NC(=O)[C@H]1CC#N